## Calculated conformers (gas phase, atoms numbered as in the SMILES, hydrogens last, ±0.1 kcal/mol)

### C1CN[C@@H]2N[C@@H](O[C@]34CCSCCC[C@H]3CNCN4)CC[C@@H]2C1

conformer,shape,relative energy (kcal/mol)
1,N5-C6-O7-C8 -119°; C6-O7-C8-C9 -68°,0.00
2,N5-C6-O7-C8 -116°; C6-O7-C8-C9 -69°,6.24
3,N5-C6-O7-C8 -98°; C6-O7-C8-C9 56°,6.57

### C=C(C)[C@@](C)(N)C#N

conformer,shape,relative energy (kcal/mol)
1,C1-C2-C4-C5 124°; C2-C4-N6-H17 64°,0.00
2,C1-C2-C4-C5 5°; C2-C4-N6-H17 61°,1.52
3,C1-C2-C4-C5 127°; C2-C4-N6-H17 -67°,2.14
4,C1-C2-C4-C5 102°; C2-C4-N6-H17 175°,3.31

### CP(C)NNC#Cc1cc(OCc2nnon2)c(S(N)(=O)=O)o1

conformer,shape,relative energy (kcal/mol)
1,C1-P2-N4-N5 61°; P2-N4-N5-C6 93°; C9-C10-O11-C12 4°; C10-O11-C12-C13 -178°; O11-C12-C13-N14 73°,0.00
2,C1-P2-N4-N5 166°; P2-N4-N5-C6 49°; C9-C10-O11-C12 -113°; C10-O11-C12-C13 102°; O11-C12-C13-N14 -62°,0.14
3,C1-P2-N4-N5 -95°; P2-N4-N5-C6 49°; C9-C10-O11-C12 -107°; C10-O11-C12-C13 177°; O11-C12-C13-N14 70°,0.80
4,C1-P2-N4-N5 107°; P2-N4-N5-C6 89°; C9-C10-O11-C12 -3°; C10-O11-C12-C13 178°; O11-C12-C13-N14 179°,4.02

### CN(CBr)C(=O)CS(C)(=O)=O

conformer,shape,relative energy (kcal/mol)
1,C1-N2-C3-Br4 84°; C1-N2-C5-O6 10°; N2-C5-C7-S8 -91°; C5-C7-S8-C9 -59°,0.00
2,C1-N2-C3-Br4 72°; C1-N2-C5-O6 -176°; N2-C5-C7-S8 91°; C5-C7-S8-C9 62°,1.13
3,C1-N2-C3-Br4 -77°; C1-N2-C5-O6 166°; N2-C5-C7-S8 90°; C5-C7-S8-C9 55°,1.25
4,C1-N2-C3-Br4 73°; C1-N2-C5-O6 -168°; N2-C5-C7-S8 -98°; C5-C7-S8-C9 -62°,1.37
5,C1-N2-C3-Br4 80°; C1-N2-C5-O6 178°; N2-C5-C7-S8 87°; C5-C7-S8-C9 65°,1.85

### CC(=O)OC(=O)Cc1ccc(N)cc1

conformer,shape,relative energy (kcal/mol)
1,C1-C2-O4-C5 159°; C2-O4-C5-O6 141°; O4-C5-C7-C8 -39°; C5-C7-C8-C9 115°; C10-C11-N12-H22 26°,0.00
2,C1-C2-O4-C5 160°; C2-O4-C5-O6 140°; O4-C5-C7-C8 -40°; C5-C7-C8-C9 114°; C10-C11-N12-H22 -157°,0.19
3,C1-C2-O4-C5 40°; C2-O4-C5-O6 20°; O4-C5-C7-C8 78°; C5-C7-C8-C9 -93°; C10-C11-N12-H22 -157°,0.84
4,C1-C2-O4-C5 -59°; C2-O4-C5-O6 -13°; O4-C5-C7-C8 -78°; C5-C7-C8-C9 97°; C10-C11-N12-H22 157°,1.05

### Cc1cc(N(c2ccc(F)cc2)[Si](C)(C)C)ccn1

conformer,shape,relative energy (kcal/mol)
1,C3-C4-N5-C6 178°; C4-N5-C6-C7 92°; C4-N5-Si13-C14 63°,0.00
2,C3-C4-N5-C6 -1°; C4-N5-C6-C7 -88°; C4-N5-Si13-C14 -179°,0.00